Deprotonation enthalpies of CC1(C(=O)O)OCCO1 (computed, gas phase, 298.15 K, ±2 kJ/mol)

{"ion_formed": "CC1(C(=O)[O-])OCCO1", "atom": "O", "deprotonation_enthalpy_kj_per_mol": 1412}